Computed conformers (gas phase, atoms numbered as in the SMILES, hydrogens last, machine-learned potential, ±0.4 kJ/mol):

**COC[C@@H]1CC[C@@H](/C=N\O)[C@@H]1NO**

conformer  shape                                                                                                                             energy above the lowest (kJ/mol)
1          C1-O2-C3-C4 -177°; O2-C3-C4-C5 62°; C6-C7-C8-N9 -82°; C8-N9-O10-H26 -178°; C7-C11-N12-O13 179°; hydrogen bond N12-H···O2 2.23 Å   0.0
2          C1-O2-C3-C4 175°; O2-C3-C4-C5 51°; C6-C7-C8-N9 -142°; C8-N9-O10-H26 175°; C7-C11-N12-O13 76°; hydrogen bond O13-H···O10 2.03 Å    7.5
3          C1-O2-C3-C4 69°; O2-C3-C4-C5 172°; C6-C7-C8-N9 66°; C8-N9-O10-H26 -180°; C7-C11-N12-O13 -67°; hydrogen bond N12-H···O2 2.28 Å     7.6
4          C1-O2-C3-C4 172°; O2-C3-C4-C5 -173°; C6-C7-C8-N9 55°; C8-N9-O10-H26 180°; C7-C11-N12-O13 -47°; hydrogen bond O13-H···O2 1.92 Å    9.6
5          C1-O2-C3-C4 174°; O2-C3-C4-C5 -172°; C6-C7-C8-N9 -71°; C8-N9-O10-H26 -178°; C7-C11-N12-O13 -48°; hydrogen bond O13-H···O2 1.91 Å  10.4

**COC[C@@H]1CC[C@@H](/C=N\O)[C@H]1NO**

conformer  shape                                                                                                                             energy above the lowest (kJ/mol)
1          C1-O2-C3-C4 180°; O2-C3-C4-C5 -63°; C6-C7-C8-N9 -171°; C8-N9-O10-H26 176°; C7-C11-N12-O13 50°                                     0.0
2          C1-O2-C3-C4 -178°; O2-C3-C4-C5 56°; C6-C7-C8-N9 -152°; C8-N9-O10-H26 176°; C7-C11-N12-O13 -75°; hydrogen bond O13-H···O10 2.00 Å  3.6
3          C1-O2-C3-C4 -180°; O2-C3-C4-C5 59°; C6-C7-C8-N9 -173°; C8-N9-O10-H26 177°; C7-C11-N12-O13 49°                                     8.4
4          C1-O2-C3-C4 -178°; O2-C3-C4-C5 -64°; C6-C7-C8-N9 58°; C8-N9-O10-H26 -178°; C7-C11-N12-O13 -59°; hydrogen bond N12-H···O10 2.19 Å  10.8

**COC[C@@H]1CC[C@H](Sc2c[nH]c(CO)n2)O[C@@]2(C(=O)OC)C[C@@H]12**

conformer  shape                                                                                                                             energy above the lowest (kJ/mol)
1          C1-O2-C3-C4 180°; O2-C3-C4-C5 64°; C6-C7-S8-C9 172°; C7-S8-C9-C10 67°; N11-C12-C13-O14 180°; hydrogen bond O14-H···N15 2.08 Å     0.0
2          C1-O2-C3-C4 -179°; O2-C3-C4-C5 65°; C6-C7-S8-C9 176°; C7-S8-C9-C10 93°; N11-C12-C13-O14 38°                                       1.6
3          C1-O2-C3-C4 178°; O2-C3-C4-C5 63°; C6-C7-S8-C9 -26°; C7-S8-C9-C10 113°; N11-C12-C13-O14 -34°                                      3.5
4          C1-O2-C3-C4 180°; O2-C3-C4-C5 -172°; C6-C7-S8-C9 176°; C7-S8-C9-C10 91°; N11-C12-C13-O14 -180°; hydrogen bond O14-H···N15 2.07 Å  3.9
5          C1-O2-C3-C4 -179°; O2-C3-C4-C5 65°; C6-C7-S8-C9 88°; C7-S8-C9-C10 116°; N11-C12-C13-O14 -12°                                      6.2

**COCC1CN(B(O)O)C1**

conformer  shape                                                                                         energy above the lowest (kJ/mol)
1          C1-O2-C3-C4 179°; O2-C3-C4-C5 49°; C5-N6-B7-O8 -170°; N6-B7-O8-H19 -180°; N6-B7-O9-H20 -1°    0.0
2          C1-O2-C3-C4 177°; O2-C3-C4-C5 -72°; C5-N6-B7-O8 0°; N6-B7-O8-H19 -180°; N6-B7-O9-H20 179°     7.1
3          C1-O2-C3-C4 179°; O2-C3-C4-C5 51°; C5-N6-B7-O8 6°; N6-B7-O8-H19 -180°; N6-B7-O9-H20 -179°     9.3
4          C1-O2-C3-C4 -180°; O2-C3-C4-C5 51°; C5-N6-B7-O8 -180°; N6-B7-O8-H19 -179°; N6-B7-O9-H20 179°  9.3
5          C1-O2-C3-C4 -72°; O2-C3-C4-C5 -67°; C5-N6-B7-O8 -178°; N6-B7-O8-H19 179°; N6-B7-O9-H20 -180°  12.0

**COC[C@@H]1CN[C@@H]2CCC[C@@]23C[C@@H](N(C)C)[C@H](N)C[C@H]13**

conformer  shape                                                                                                                                                                                                                                                                                                                          energy above the lowest (kJ/mol)
1          C1-O2-C3-C4 -176°; O2-C3-C4-C5 -134°; C12-C13-N14-C15 -76°; C13-C17-N18-H47 170°; C3 on C4 axial; C8 on C7 equatorial; C10 on C11 axial; C12 on C11 equatorial; C19 on C20 equatorial; C10 on C11 axial; C7 on C11 equatorial; N14 on C13 equatorial; N18 on C17 equatorial; C4 on C20 equatorial                              0.0
2          C1-O2-C3-C4 178°; O2-C3-C4-C5 -76°; C12-C13-N14-C15 81°; C13-C17-N18-H47 -174°; C3 on C4 axial; C8 on C7 equatorial; C10 on C11 axial; C12 on C11 equatorial; C19 on C20 equatorial; C10 on C11 axial; C7 on C11 equatorial; N14 on C13 equatorial; N18 on C17 equatorial; C4 on C20 equatorial                                11.1
3          C1-O2-C3-C4 75°; O2-C3-C4-C5 177°; C12-C13-N14-C15 83°; C13-C17-N18-H47 -62°; C3 on C4 axial; C8 on C7 equatorial; C10 on C11 axial; C12 on C11 equatorial; C19 on C20 equatorial; C10 on C11 axial; C7 on C11 equatorial; N14 on C13 equatorial; N18 on C17 equatorial; C4 on C20 equatorial                                  14.8
4          C1-O2-C3-C4 -178°; O2-C3-C4-C5 40°; C12-C13-N14-C15 82°; C13-C17-N18-H47 60°; C3 on C4 axial; C8 on C7 equatorial; C10 on C11 axial; C12 on C11 equatorial; C19 on C20 equatorial; C10 on C11 axial; C7 on C11 equatorial; N14 on C13 equatorial; N18 on C17 equatorial; C4 on C20 equatorial; hydrogen bond N6-H···O2 2.23 Å  16.4
5          C1-O2-C3-C4 177°; O2-C3-C4-C5 62°; C12-C13-N14-C15 51°; C13-C17-N18-H47 168°                                                                                                                                                                                                                                                   18.2

**COC[C@@H]1Cc2ccncc2CN1C(C)C**

conformer  shape                                                      energy above the lowest (kJ/mol)
1          C1-O2-C3-C4 -178°; O2-C3-C4-C5 -53°; C12-N13-C14-C15 -63°  0.0
2          C1-O2-C3-C4 81°; O2-C3-C4-C5 -161°; C12-N13-C14-C15 55°    2.6
3          C1-O2-C3-C4 179°; O2-C3-C4-C5 -58°; C12-N13-C14-C15 71°    4.3
4          C1-O2-C3-C4 174°; O2-C3-C4-C5 60°; C12-N13-C14-C15 -43°    5.8